Electron affinities of radicals (calculated, isolated molecules, 298.15 K, from a machine-learned potential, ±0.5 kcal/mol):

radical: anion, electron affinity (kcal/mol)
- COc1cnsc1[NH]: COc1cnsc1[NH-], 45.4
- COc1cnsc1C([NH])=O: COc1cnsc1C([NH-])=O, 80.4
- COc1cnnc(B([O])OCC(F)F)c1OC(F)(F)F: COc1cnnc(B([O-])OCC(F)F)c1OC(F)(F)F, 89.9